Torsional profiles of Oc1ncccn1, computed (gas phase, the rest relaxed at each angle, atoms numbered as in the SMILES, hydrogens last, ±0.1 kcal/mol):

| H8-O1-C2-N3 angle (degrees) | torsional energy (kcal/mol) |
| --- | --- |
| -165 | 0.6 |
| -150 | 2.3 |
| -135 | 4.6 |
| -120 | 6.9 |
| -105 | 8.6 |
| -90 | 9.1 |
| -75 | 8.4 |
| -60 | 6.6 |
| -45 | 4.4 |
| -30 | 2.2 |
| -15 | 0.6 |
| 0 | 0.0 |
| 15 | 0.6 |
| 30 | 2.2 |
| 45 | 4.4 |
| 60 | 6.6 |
| 75 | 8.4 |
| 90 | 9.1 |
| 105 | 8.6 |
| 120 | 6.9 |
| 135 | 4.6 |
| 150 | 2.3 |
| 165 | 0.6 |
| 180 | 0.0 |